# Bonds broken and formed, calculated (isolated molecules, 298.15 K, bond dissociation enthalpies in kJ/mol, ±2 kJ/mol)

CS(=O)(=O)OCc1ccccc1 + hydrogen peroxide (OO) -> CS(=O)(=O)O + OOCc1ccccc1: ΔH -10.8 kJ/mol
  broken: S-O in CS(=O)(=O)OCc1ccccc1 345.0, O-O in hydrogen peroxide (OO) 209.5
  formed: S-O in CS(=O)(=O)O 378.3, O-O in OOCc1ccccc1 187.0

C#CCCO[N+](=O)[O-] + chlorine (ClCl) -> C#CC(Cl)CO[N+](=O)[O-] + hydrogen chloride (Cl): ΔH -103.9 kJ/mol
  broken: C-H in C#CCCO[N+](=O)[O-] 376.7, Cl-Cl in chlorine (ClCl) 242.0
  formed: C-Cl in C#CC(Cl)CO[N+](=O)[O-] 291.5, H-Cl in hydrogen chloride (Cl) 431.1

CC(=O)CCO[N+](=O)[O-] + hydrogen ([H][H]) -> CC(=O)CCO + O=[NH+][O-]: ΔH -135.9 kJ/mol
  broken: O-N in CC(=O)CCO[N+](=O)[O-] 173.8, H-H in hydrogen ([H][H]) 435.4
  formed: O-H in CC(=O)CCO 450.6, N-H in O=[NH+][O-] 294.5

CC(C)(C)CO[N+](=O)[O-] + hydrogen chloride (Cl) -> chloromethane (CCl) + CC(C)CO[N+](=O)[O-]: ΔH 41.9 kJ/mol
  broken: C-C in CC(C)(C)CO[N+](=O)[O-] 366.1, Cl-H in hydrogen chloride (Cl) 431.1
  formed: C-Cl in chloromethane (CCl) 349.7, C-H in CC(C)CO[N+](=O)[O-] 405.6

CCCO[N+](=O)[O-] + ammonia (N) -> NCCCO[N+](=O)[O-] + hydrogen ([H][H]): ΔH 77.9 kJ/mol
  broken: C-H in CCCO[N+](=O)[O-] 426.8, N-H in ammonia (N) 448.6
  formed: C-N in NCCCO[N+](=O)[O-] 362.1, H-H in hydrogen ([H][H]) 435.4

ethyl nitrate (CCO[N+](=O)[O-]) + hydrogen bromide (Br) -> bromomethane (CBr) + methyl nitrate (CO[N+](=O)[O-]): ΔH 33.5 kJ/mol
  broken: C-C in ethyl nitrate (CCO[N+](=O)[O-]) 381.6, Br-H in hydrogen bromide (Br) 364.7
  formed: C-Br in bromomethane (CBr) 293.5, C-H in methyl nitrate (CO[N+](=O)[O-]) 419.3